Calculated reaction thermochemistry (isolated molecules, 298.15 K, machine-learned potential, ±0.03 eV)

reaction: type; ΔH (eV); Gibbs energy of reaction (eV); log10 K
c1ccc2c(c1)CCS2 + nitric acid, O[N+](=O)[O-] = O=[N+]([O-])c1ccc2c(c1)SCC2 + water, O: nitration of the aromatic ring with nitric acid; -1.324; -1.267; 21.4
c1ccc2c(c1)CCS2 + chlorine, ClCl = ClC1Cc2ccccc2S1 + hydrogen chloride, Cl: chlorination of a saturated carbon; -1.267; -1.244; 21.0